**Reaction energies (computed, isolated molecules, 298.15 K, ±0.7 kcal/mol)**

reaction: reaction enthalpy (kcal/mol); ΔG (kcal/mol); log10 K
- CC(=O)Oc1c[nH]c(C(N)=O)n1 + ClCl → NC(=O)c1nc(OC(=O)CCl)c[nH]1 + Cl: -22.5; -21.6; 15.8
- CC(=O)Oc1c[nH]c(C(N)=O)n1 + C → CC + NC(=O)c1nc(OC=O)c[nH]1: 10.3; 10.1; -7.4
- CC(=O)Oc1c[nH]c(C(N)=O)n1 + ClCl → CC(=O)Oc1nc(C(N)=O)[nH]c1Cl + Cl: -23.6; -23.3; 17.1
- CC(=O)Oc1c[nH]c(C(N)=O)n1 + O → CC(=O)Oc1c[nH]c(C(=O)O)n1 + N: 4.9; 5.3; -3.9
- CC(=O)Oc1c[nH]c(C(N)=O)n1 + O[N+](=O)[O-] → CC(=O)Oc1nc(C(N)=O)[nH]c1[N+](=O)[O-] + O: -24.5; -22.9; 16.8
- CC(=O)Oc1c[nH]c(C(N)=O)n1 + C → CC(=O)Oc1c[nH]c(C)n1 + NC=O: 12.3; 9.0; -6.6
- CC(=O)Oc1c[nH]c(C(N)=O)n1 + O → CC(=O)O + NC(=O)c1nc(O)c[nH]1: -2.2; -3.6; 2.7
- CCc1cc(C(C)(C)C)[nH]n1 + O[N+](=O)[O-] → CCc1n[nH]c(C(C)(C)C)c1[N+](=O)[O-] + O: -28.8; -26.0; 19.1
- CCc1cc(C(C)(C)C)[nH]n1 + ClCl → CCc1n[nH]c(C(C)(C)C)c1Cl + Cl: -27.9; -27.1; 19.8
- CCc1cc(C(C)(C)C)[nH]n1 + ClCl → CC(Cl)c1cc(C(C)(C)C)[nH]n1 + Cl: -30.6; -29.7; 21.8
- CCc1cc(C(C)(C)C)[nH]n1 + C → CC + CCc1cc(C(C)C)[nH]n1: 5.1; 3.6; -2.6
- CCc1cc(C(C)(C)C)[nH]n1 + ClCl → CC(C)(C)c1cc(CCCl)n[nH]1 + Cl: -29.1; -28.6; 20.9
- C1CC2CCNCC2CCN1 + ClCl → ClC1CC2CCNCCC2CN1 + Cl: -38.1; -37.4; 27.4
- C1CC2CCNCC2CCN1 + ClCl → ClC1CC2CCNCC2CCN1 + Cl: -32.9; -32.3; 23.7